Tautomeric equilibria (calculated, isolated molecules, 298.15 K, ±1.4 to 3 kJ/mol)

tautomer A: tautomer B, ΔH (A to B) (kJ/mol), ΔG (A to B) (kJ/mol)
C=NOC(O)=COc1ccccc1: C=NOC(=O)COc1ccccc1, -84.6, -84.1
C=NOC(O)=CP(C)C: C=NOC(=O)CP(C)C, -76.3, -76.1
C=NOC(O)=CS: C=NOC(=O)CS, -69.0, -70.4
C=NOC(O)C=S: C=NOC(=O)CS, -90.0, -91.1
C=NOC(O)=CS(C)=O: C=NOC(=O)CS(C)=O, -46.5, -50.0
C=NOC(O)=C=[N+]([O-])O: C=NOC(=O)C[N+](=O)[O-], -237.0, -233.3
C=NOC(=O)C=[N+]([O-])O: C=NOC(=O)C[N+](=O)[O-], -22.4, -25.7
C=NOC(O)=C[N+](=O)[O-]: C=NOC(=O)C[N+](=O)[O-], -31.8, -35.0
C=NOC(O)=C[Si](C)(C)C: C=NOC(=O)C[Si](C)(C)C, -83.1, -84.1
C=NOC(O)=Cc1ccc(C#N)cc1: C=NOC(=O)Cc1ccc(C#N)cc1, -64.0, -63.6
C=NOC(O)=Cc1ccc(C(F)(F)F)cc1: C=NOC(=O)Cc1ccc(C(F)(F)F)cc1, -66.4, -65.6